Conformers, computed (gas phase, atoms numbered as in the SMILES, hydrogens last, ±0.1 kcal/mol)

CN[C@@H]1CN(C(F)(F)F)CC[C@H](N(C)C)O1

| conformer | shape | ΔE (kcal/mol) |
| --- | --- | --- |
| 1 | C1-N2-C3-C4 -176°; C4-N5-C6-F7 174°; C11-C12-N13-C14 163° | 0.00 |
| 2 | C1-N2-C3-C4 -177°; C4-N5-C6-F7 52°; C11-C12-N13-C14 172° | 1.61 |
| 3 | C1-N2-C3-C4 -172°; C4-N5-C6-F7 -49°; C11-C12-N13-C14 168° | 2.04 |
| 4 | C1-N2-C3-C4 70°; C4-N5-C6-F7 175°; C11-C12-N13-C14 165° | 2.05 |
| 5 | C1-N2-C3-C4 -175°; C4-N5-C6-F7 54°; C11-C12-N13-C14 -62° | 3.18 |

CN[C@@H]1CN(C=O)[C@@]2(S)CCC[C@H]12

| conformer | shape | ΔE (kcal/mol) |
| --- | --- | --- |
| 1 | C1-N2-C3-C4 -78°; C4-N5-C6-O7 9°; N5-C8-S9-H22 -63° | 0.00 |
| 2 | C1-N2-C3-C4 -169°; C4-N5-C6-O7 -164°; N5-C8-S9-H22 64° | 1.15 |
| 3 | C1-N2-C3-C4 -78°; C4-N5-C6-O7 -169°; N5-C8-S9-H22 -70° | 1.96 |
| 4 | C1-N2-C3-C4 -77°; C4-N5-C6-O7 -165°; N5-C8-S9-H22 89° | 2.59 |
| 5 | C1-N2-C3-C4 -162°; C4-N5-C6-O7 9°; N5-C8-S9-H22 -26° | 2.84 |

CN[C@@H]1CN(C=O)[C@]2(S)CCC[C@@H]12

| conformer | shape | ΔE (kcal/mol) |
| --- | --- | --- |
| 1 | C1-N2-C3-C4 -72°; C4-N5-C6-O7 164°; N5-C8-S9-H22 -68° | 0.00 |
| 2 | C1-N2-C3-C4 -172°; C4-N5-C6-O7 164°; N5-C8-S9-H22 -68° | 0.19 |
| 3 | C1-N2-C3-C4 -63°; C4-N5-C6-O7 163°; N5-C8-S9-H22 -67° | 0.57 |
| 4 | C1-N2-C3-C4 -176°; C4-N5-C6-O7 -9°; N5-C8-S9-H22 44° | 1.06 |
| 5 | C1-N2-C3-C4 79°; C4-N5-C6-O7 163°; N5-C8-S9-H22 -67° | 1.31 |